**Computed geometry (isolated molecules, Å, at the energy minimum)**

**CC(C)(C)c1nc2ccccc2o1, C11H13NO**

26
CC(C)(C)c1nc2ccccc2o1 C11H13NO
C -0.120 -0.950 2.744
C -0.706 0.078 1.784
C -0.422 1.495 2.291
C -2.219 -0.128 1.651
C -0.075 -0.092 0.439
N 0.818 -0.948 0.075
C 1.042 -0.661 -1.274
C 1.896 -1.243 -2.204
C 1.886 -0.715 -3.489
C 1.052 0.357 -3.837
C 0.195 0.945 -2.913
C 0.225 0.401 -1.643
O -0.497 0.772 -0.543
H -0.305 -1.963 2.393
H -0.580 -0.827 3.724
H 0.956 -0.823 2.843
H -0.869 1.624 3.276
H -0.842 2.243 1.620
H 0.651 1.669 2.375
H -2.688 -0.002 2.627
H -2.443 -1.131 1.290
H -2.654 0.594 0.963
H 2.536 -2.068 -1.931
H 2.537 -1.136 -4.241
H 1.076 0.736 -4.849
H -0.450 1.772 -3.170

Rotational constants (GHz): 2.141, 0.496, 0.441

**O=CCOC(F)(F)F, C3H3F3O2**

11
O=CCOC(F)(F)F C3H3F3O2
O -0.495 2.693 1.184
C 0.167 1.840 0.655
C -0.401 0.479 0.334
O 0.649 -0.275 -0.275
C 0.299 -1.504 -0.683
F -0.667 -1.475 -1.607
F -0.151 -2.262 0.320
F 1.361 -2.084 -1.205
H 1.220 1.996 0.370
H -0.737 -0.000 1.253
H -1.244 0.590 -0.347

Rotational constants (GHz): 5.113, 1.006, 0.990

**C=C(C)[C@H](Cl)CCCc1ccccc1, C13H17Cl**

31
C=C(C)[C@H](Cl)CCCc1ccccc1 C13H17Cl
C -0.226 2.204 3.087
C -0.595 1.106 2.426
C 0.155 -0.189 2.519
C -1.792 1.152 1.521
Cl -3.108 0.128 2.228
C -1.517 0.667 0.107
C -0.466 1.520 -0.591
C -0.099 0.973 -1.975
C 0.537 -0.388 -1.894
C 1.847 -0.525 -1.432
C 2.429 -1.780 -1.299
C 1.706 -2.923 -1.628
C 0.402 -2.799 -2.092
C -0.175 -1.540 -2.223
H 0.641 2.203 3.735
H -0.783 3.127 3.000
H 0.933 -0.125 3.276
H 0.624 -0.442 1.566
H -0.519 -1.006 2.777
H -2.202 2.160 1.509
H -1.195 -0.374 0.146
H -2.451 0.688 -0.457
H -0.833 2.544 -0.691
H 0.437 1.570 0.022
H -0.996 0.921 -2.595
H 0.587 1.669 -2.461
H 2.416 0.360 -1.177
H 3.446 -1.868 -0.942
H 2.157 -3.900 -1.525
H -0.167 -3.681 -2.351
H -1.192 -1.450 -2.583

Rotational constants (GHz): 0.951, 0.321, 0.314

**CP(C)(=O)c1cccc(Br)c1, C8H10BrOP**

21
CP(C)(=O)c1cccc(Br)c1 C8H10BrOP
C -2.373 -0.163 -0.986
P -0.714 0.399 -1.400
C -0.747 2.181 -1.151
O -0.249 -0.019 -2.736
C 0.342 -0.241 -0.079
C 1.432 -1.025 -0.451
C 2.279 -1.546 0.521
C 2.046 -1.291 1.867
C 0.955 -0.508 2.226
Br 0.630 -0.156 4.054
C 0.100 0.021 1.272
H -2.670 0.155 0.013
H -3.071 0.240 -1.718
H -2.393 -1.250 -1.038
H -1.425 2.623 -1.880
H 0.255 2.573 -1.316
H -1.075 2.442 -0.146
H 1.598 -1.215 -1.503
H 3.124 -2.155 0.234
H 2.698 -1.691 2.630
H -0.739 0.627 1.587

Rotational constants (GHz): 1.409, 0.335, 0.292